**Electron affinities of radicals, calculated (gas phase, 298.15 K, machine-learned potential, ±0.03 eV)**

radical: anion, electron affinity (eV)
- CS[C]1CC(Cl)OC1=O: CS[C-]1CC(Cl)OC1=O, 2.183
- CCC[Si](C)(C)COc1nnc(C(O)=C([N]C)SCB(O)O)o1: CCC[Si](C)(C)COc1nnc(C(O)=C([N-]C)SCB(O)O)o1, 1.984
- CCC[Si](C)(C)COc1nnc(C(O)=C(NC)SCB([O])O)o1: CCC[Si](C)(C)COc1nnc(C(O)=C(NC)SCB([O-])O)o1, 3.604